Computed forces (±9 kJ/mol/nm), one bond to hydrogen stretched or pressed. Atoms in the order of the SMILES, hydrogens last

molecule	bond	relaxed length (nm)	length (nm)	force on H, away from its neighbour (kJ/mol/nm)	energy above the relaxed shape (kJ/mol)
CC(C)(C)/C=C/C=C/C=C\C(F)F	C10–H28	0.1081	0.0995	3759	15.0
C=CCCc1ccc(OC)cc1	C6–H20	0.1083	0.0997	3709	14.8
O=C(/C=C\[C@H](O)CCO)[C@H]1CO1	C8–H19	0.1091	0.1202	-2466	15.0
C=NC[N+](=O)[O-]	C1–H8	0.1084	0.1407	-4511	99.2